## Tautomers (calculated, isolated molecules, 298.15 K, ±0.016 eV)

| tautomer A | tautomer B | ΔH (A to B) (eV) | ΔG (A to B) (eV) |
| --- | --- | --- | --- |
| C=Cc1c[nH]c(N)n1 | CC=C1C=NC(N)=N1 | 0.050 | 0.040 |
| C=Cc1c[nH]c(N)n1 | C=Cc1cnc(N)[nH]1 | -0.003 | -0.007 |
| C=Cc1c[nH]c(N)n1 | CCC1=NC(=N)N=C1 | 0.565 | 0.556 |
| C=Cc1c[nH]c(N)n1 | C=Cc1c[nH]c(=N)[nH]1 | 0.407 | 0.389 |